# Calculated conformers (isolated molecules, atoms numbered as in the SMILES, hydrogens last, ±0.4 kJ/mol)

## Nc1cccc2ncc(O[C@H]3CCCC[C@H]3F)nc12

conformer	shape	ΔE (kJ/mol)
1	H20-N1-C2-C3 -30°; C8-C9-O10-C11 -178°; C9-O10-C11-C12 157°; O10 on C11 equatorial; F17 on C16 axial	0.00
2	H20-N1-C2-C3 -30°; C8-C9-O10-C11 180°; C9-O10-C11-C12 144°; O10 on C11 axial; F17 on C16 equatorial	4.90
3	H20-N1-C2-C3 163°; C8-C9-O10-C11 179°; C9-O10-C11-C12 160°	21.90
4	H20-N1-C2-C3 -30°; C8-C9-O10-C11 -178°; C9-O10-C11-C12 158°	22.32
5	H20-N1-C2-C3 160°; C8-C9-O10-C11 173°; C9-O10-C11-C12 -52°; O10 on C11 equatorial; F17 on C16 axial	22.33

## Nc1ccccc1C(=O)COC(F)(F)F

conformer	shape	ΔE (kJ/mol)
1	H16-N1-C2-C3 -9°; C6-C7-C8-O9 173°; C7-C8-C10-O11 -62°; C8-C10-O11-C12 171°; C10-O11-C12-F13 57°; hydrogen bond N1-H···O9 1.91 Å	0.00
2	H16-N1-C2-C3 -11°; C6-C7-C8-O9 170°; C7-C8-C10-O11 -50°; C8-C10-O11-C12 -78°; C10-O11-C12-F13 -63°; hydrogen bond N1-H···O9 1.91 Å	0.01
3	H16-N1-C2-C3 -5°; C6-C7-C8-O9 178°; C7-C8-C10-O11 180°; C8-C10-O11-C12 97°; C10-O11-C12-F13 -173°; hydrogen bond N1-H···O9 1.90 Å	0.05
4	H16-N1-C2-C3 175°; C6-C7-C8-O9 -180°; C7-C8-C10-O11 178°; C8-C10-O11-C12 174°; C10-O11-C12-F13 -62°; hydrogen bond N1-H···O9 1.90 Å	0.15

## Nc1ccccc1C(=O)Nc1conn1

conformer	shape	ΔE (kJ/mol)
1	H16-N1-C2-C3 -161°; C6-C7-C8-O9 157°; C7-C8-N10-C11 179°; C8-N10-C11-C12 -1°; hydrogen bond N1-H···O9 1.96 Å	0.00
2	H16-N1-C2-C3 -8°; C6-C7-C8-O9 23°; C7-C8-N10-C11 175°; C8-N10-C11-C12 2°	9.42
3	H16-N1-C2-C3 154°; C6-C7-C8-O9 -138°; C7-C8-N10-C11 31°; C8-N10-C11-C12 2°; hydrogen bond N1-H···O9 2.07 Å	25.27